Interaction energies, computed (gas phase, molecules kept rigid in the shapes that they have in contact, zero with the same shapes far apart, ±0.4 kJ/mol):

CC[N+](C)(C)[O-] and C1CCOC1, O···C:

| distance (Å) | interaction energy (kJ/mol) |
| --- | --- |
| 2.86 | -13.3 |
| 3.06 | -26.7 |
| 3.26 | -29.7 |
| 3.46 | -28.1 |
| 3.66 | -24.6 |
| 3.96 | -19.0 |
| 4.26 | -14.2 |
| 4.76 | -8.7 |
| 5.26 | -5.5 |
| 6.26 | -2.5 |
| 7.26 | -1.3 |
| 9.26 | -0.5 |

[SiH3][C@@H]1CCN1 and O=c1cc[nH]c(=O)[nH]1, N···H:

| distance (Å) | interaction energy (kJ/mol) |
| --- | --- |
| 1.46 | -22.7 |
| 1.66 | -46.9 |
| 1.86 | -52.3 |
| 2.06 | -49.4 |
| 2.26 | -43.3 |
| 2.56 | -33.2 |
| 2.86 | -24.7 |
| 3.36 | -14.9 |
| 3.86 | -9.2 |
| 4.86 | -4.0 |
| 5.86 | -1.9 |
| 7.86 | -0.7 |